Computed proton affinities (isolated molecules, 298.15 K, from a machine-learned potential, ±0.02 eV)

CCBCN:

ion formed	atom	proton affinity (eV)
CCBC[NH3+]	N	9.580

CCCBNC(C)=O:

ion formed	atom	proton affinity (eV)
CCCBNC(C)=[OH+]	O	8.874

CN(C)BCB(O)O:

ion formed	atom	proton affinity (eV)
C[NH+](C)BCB(O)O	N	9.165
CN(C)BCB(O)[OH2+]	O	8.289

CN(C)BCCc1ccccc1:

ion formed	atom	proton affinity (eV)
C[NH+](C)BCCc1ccccc1	N	9.117

CN(C)BCOC(F)(F)F:

ion formed	atom	proton affinity (eV)
C[NH+](C)BCOC(F)(F)F	N	8.574
CN(C)BC[OH+]C(F)(F)F	O	7.653

CN(C)BC[N+](=O)[O-]:

ion formed	atom	proton affinity (eV)
C[NH+](C)BC[N+](=O)[O-]	N	8.439

COBCCN:

ion formed	atom	proton affinity (eV)
COBCC[NH3+]	N	9.932
C[OH+]BCCN	O	7.940

COC(=O)BCP(C)C:

ion formed	atom	proton affinity (eV)
COC(=O)BC[PH+](C)C	P	10.042

COCBCC=O:

ion formed	atom	proton affinity (eV)
C[OH+]CBCC=O	O	9.233

COCBCOC(F)(F)F:

ion formed	atom	proton affinity (eV)
C[OH+]CBCOC(F)(F)F	O	8.064
COCBC[OH+]C(F)(F)F	O	7.421

COCB[SiH3]:

ion formed	atom	proton affinity (eV)
C[OH+]CB[SiH3]	O	8.464

COCBc1ccc(OC)cc1:

ion formed	atom	proton affinity (eV)
COc1ccc(BC[OH+]C)cc1	O	8.749
COCBc1ccc([OH+]C)cc1	O	8.106